Heats of reaction (calculated, isolated molecules, 298.15 K, ±4 kJ/mol)

reaction: heat of reaction (kJ/mol); Gibbs energy of reaction (kJ/mol)
C=CC(OCC=COC(F)(F)F)c1ccccc1 + O -> C=CC(OCCC(O)OC(F)(F)F)c1ccccc1: -85; -34
C=CC(OCC=COC)C(N)=O + O -> C=CC(OCC=COC)C(=O)O + N: 19; 19
C=CC(OCC=COc1ccccc1)C1CO1 + Br -> C=CC(OCCC(Br)Oc1ccccc1)C1CO1: -73; -28
C=CC(OCC=CP(C)C)C(=O)O + Br -> CC(Br)C(OCC=CP(C)C)C(=O)O: -72; -29